# Conformers of CCC/C(=N/O)NC(C)=O (computed, isolated molecules, atoms numbered as in the SMILES, hydrogens last, machine-learned potential, ±0.1 kcal/mol)

conformer	shape	ΔE (kcal/mol)
1	C1-C2-C3-C4 -178°; C2-C3-C4-N5 -106°; C4-N5-O6-H18 180°; C3-C4-N7-C8 12°; C4-N7-C8-C9 175°	0.00
2	C1-C2-C3-C4 60°; C2-C3-C4-N5 -109°; C4-N5-O6-H18 -179°; C3-C4-N7-C8 18°; C4-N7-C8-C9 175°	0.17
3	C1-C2-C3-C4 180°; C2-C3-C4-N5 1°; C4-N5-O6-H18 180°; C3-C4-N7-C8 -2°; C4-N7-C8-C9 -179°	1.01
4	C1-C2-C3-C4 -73°; C2-C3-C4-N5 -8°; C4-N5-O6-H18 -179°; C3-C4-N7-C8 4°; C4-N7-C8-C9 178°	1.55
5	C1-C2-C3-C4 -62°; C2-C3-C4-N5 -88°; C4-N5-O6-H18 179°; C3-C4-N7-C8 14°; C4-N7-C8-C9 174°	1.83